## Bonds broken and formed, computed (gas phase, 298.15 K, bond dissociation enthalpies in kJ/mol, ±1.8 kJ/mol)

SCNCBr + methane (C) -> methanethiol (CS) + CNCBr
Broken: S-C in SCNCBr 287, C-H in methane (C) 438
Formed: S-C in methanethiol (CS) 311, C-H in CNCBr 396
ΔH = 725 - 707 = 18 kJ/mol